## Effects of one substituent, computed (isolated molecules, 298.15 K, ±0.5 kcal/mol)

### Bond dissociation enthalpy

substituent: molecule | product | bond dissociation enthalpy (kcal/mol)
vinyl: C=CCNS(=O)(=O)c1cccc(C(=O)O)c1 | [CH2]C=C + [NH]S(=O)(=O)c1cccc(C(=O)O)c1 | 75.2
formyl: O=CCNS(=O)(=O)c1cccc(C(=O)O)c1 | [CH2]C=O + [NH]S(=O)(=O)c1cccc(C(=O)O)c1 | 81.9
methylthio: CSCNS(=O)(=O)c1cccc(C(=O)O)c1 | [CH2]SC + [NH]S(=O)(=O)c1cccc(C(=O)O)c1 | 82.6
mercapto: O=C(O)c1cccc(S(=O)(=O)NCS)c1 | [NH]S(=O)(=O)c1cccc(C(=O)O)c1 + [CH2]S | 83.3
dimethylamino: CN(C)CNS(=O)(=O)c1cccc(C(=O)O)c1 | [CH2]N(C)C + [NH]S(=O)(=O)c1cccc(C(=O)O)c1 | 84.3
trifluoromethyl: O=C(O)c1cccc(S(=O)(=O)NCC(F)(F)F)c1 | [NH]S(=O)(=O)c1cccc(C(=O)O)c1 + [CH2]C(F)(F)F | 89.5
ethyl: CCCNS(=O)(=O)c1cccc(C(=O)O)c1 | [CH2]CC + [NH]S(=O)(=O)c1cccc(C(=O)O)c1 | 90.3
methoxy: COCNS(=O)(=O)c1cccc(C(=O)O)c1 | [CH2]OC + [NH]S(=O)(=O)c1cccc(C(=O)O)c1 | 90.4
nitro: O=C(O)c1cccc(S(=O)(=O)NC[N+](=O)[O-])c1 | [NH]S(=O)(=O)c1cccc(C(=O)O)c1 + [CH2][N+](=O)[O-] | 90.6
isopropyl: CC(C)CNS(=O)(=O)c1cccc(C(=O)O)c1 | [CH2]C(C)C + [NH]S(=O)(=O)c1cccc(C(=O)O)c1 | 90.8
hydroxymethyl: O=C(O)c1cccc(S(=O)(=O)NCCO)c1 | [NH]S(=O)(=O)c1cccc(C(=O)O)c1 + [CH2]CO | 91.7
acetoxy: CC(=O)OCNS(=O)(=O)c1cccc(C(=O)O)c1 | [CH2]OC(C)=O + [NH]S(=O)(=O)c1cccc(C(=O)O)c1 | 92.1

### Deprotonation enthalpy

substituent: molecule | product | deprotonation enthalpy (kcal/mol)
formyl: O=CC(=O)CCC(=O)Cl | O=CC(=O)[CH-]CC(=O)Cl | 340.2
oxiranyl: O=C(Cl)CCC(=O)C1CO1 | O=C(Cl)C[CH-]C(=O)C1CO1 | 349.3
aminomethyl: NCC(=O)CCC(=O)Cl | NCC(=O)[CH-]CC(=O)Cl | 350.5
H: O=CCCC(=O)Cl | O=C[CH-]CC(=O)Cl | 351.5
isopropenyl: C=C(C)C(=O)CCC(=O)Cl | C=C(C)C(=O)[CH-]CC(=O)Cl | 351.9
methyl: CC(=O)CCC(=O)Cl | CC(=O)[CH-]CC(=O)Cl | 354.3
hydroxy: O=C(O)CCC(=O)Cl | O=C(O)[CH-]CC(=O)Cl | 355.8